**Computed bond strengths (isolated molecules, 298.15 K, from a machine-learned potential, ±0.5 kcal/mol)**

CC(=O)NC1C=CCC=C1

bond: radicals formed | bond dissociation enthalpy (kcal/mol)
C-N: CC([NH])=O + [CH]1C=CCC=C1 | 71.9
C-H: CC(=O)N[C]1C=CCC=C1 + hydrogen atom, [H] | 75.8
C-H: CC(=O)NC1C=C[CH]C=C1 + hydrogen atom, [H] | 76.4
C-C: methyl radical, [CH3] + O=[C]NC1C=CCC=C1 | 87.9
C-N: acetyl radical, C[C]=O + [NH]C1C=CCC=C1 | 97.6
C-H: [CH2]C(=O)NC1C=CCC=C1 + hydrogen atom, [H] | 98.4
N-H: CC(=O)[N]C1C=CCC=C1 + hydrogen atom, [H] | 108.2
C-H: CC(=O)NC1C=[C]CC=C1 + hydrogen atom, [H] | 109.7
C-H: CC(=O)NC1[C]=CCC=C1 + hydrogen atom, [H] | 110.8

CC(=O)OC1C=CC(C(N)=O)C=C1

C-C: CC(=O)OC1C=C[CH]C=C1 + N[C]=O | 64.3
C-O: CC([O])=O + NC(=O)C1C=C[CH]C=C1 | 66.3
C-H: CC(=O)OC1C=C[C](C(N)=O)C=C1 + hydrogen atom, [H] | 75.0
C-H: CC(=O)O[C]1C=CC(C(N)=O)C=C1 + hydrogen atom, [H] | 77.9
C-C: methyl radical, [CH3] + NC(=O)C1C=CC(O[C]=O)C=C1 | 93.3
C-H: [CH2]C(=O)OC1C=CC(C(N)=O)C=C1 + hydrogen atom, [H] | 98.5
C-N: CC(=O)OC1C=CC([C]=O)C=C1 + amino radical, [NH2] | 101.3
C-O: acetyl radical, C[C]=O + NC(=O)C1C=CC([O])C=C1 | 102.4
C-H: CC(=O)OC1C=[C]C(C(N)=O)C=C1 + hydrogen atom, [H] | 110.8
C-H: CC(=O)OC1[C]=CC(C(N)=O)C=C1 + hydrogen atom, [H] | 111.3
N-H: CC(=O)OC1C=CC(C([NH])=O)C=C1 + hydrogen atom, [H] | 114.8